# Conformers, computed (gas phase, atoms numbered as in the SMILES, hydrogens last, ±0.1 kcal/mol)

## CC(=O)CCNC(=O)[C@H](N)O

conformer,shape,ΔE (kcal/mol)
1,C1-C2-C4-C5 175°; C2-C4-C5-N6 -64°; C4-C5-N6-C7 -77°; C5-N6-C7-O8 -3°; N6-C7-C9-N10 -35°; hydrogen bond O11-H···O8 2.01 Å,0.00
2,C1-C2-C4-C5 -173°; C2-C4-C5-N6 64°; C4-C5-N6-C7 84°; C5-N6-C7-O8 4°; N6-C7-C9-N10 -33°; hydrogen bond O11-H···O8 2.01 Å,0.28
3,C1-C2-C4-C5 -178°; C2-C4-C5-N6 65°; C4-C5-N6-C7 89°; C5-N6-C7-O8 4°; N6-C7-C9-N10 -33°; hydrogen bond O11-H···O8 2.01 Å,0.30
4,C1-C2-C4-C5 -172°; C2-C4-C5-N6 -178°; C4-C5-N6-C7 -72°; C5-N6-C7-O8 1°; N6-C7-C9-N10 -35°; hydrogen bond O11-H···O8 2.02 Å,1.83

## CC(=O)CCNC(=O)[C@H](N)P(C)C

conformer,shape,ΔE (kcal/mol)
1,C1-C2-C4-C5 171°; C2-C4-C5-N6 -63°; C4-C5-N6-C7 -80°; C5-N6-C7-O8 -3°; N6-C7-C9-N10 17°,0.00
2,C1-C2-C4-C5 175°; C2-C4-C5-N6 -64°; C4-C5-N6-C7 -85°; C5-N6-C7-O8 -2°; N6-C7-C9-N10 -176°; hydrogen bond N10-H···O8 2.15 Å,2.72
3,C1-C2-C4-C5 -175°; C2-C4-C5-N6 63°; C4-C5-N6-C7 93°; C5-N6-C7-O8 3°; N6-C7-C9-N10 -143°,2.95
4,C1-C2-C4-C5 -173°; C2-C4-C5-N6 -178°; C4-C5-N6-C7 -76°; C5-N6-C7-O8 6°; N6-C7-C9-N10 -177°; hydrogen bond N10-H···O8 2.15 Å,4.26
5,C1-C2-C4-C5 -104°; C2-C4-C5-N6 176°; C4-C5-N6-C7 -80°; C5-N6-C7-O8 0°; N6-C7-C9-N10 172°; hydrogen bond N10-H···O8 2.09 Å,5.19

## CC(=O)CCNC(=O)[C@H](N)c1ccc(C#N)cc1

conformer,shape,ΔE (kcal/mol)
1,C1-C2-C4-C5 168°; C2-C4-C5-N6 -60°; C4-C5-N6-C7 -69°; C5-N6-C7-O8 -15°; N6-C7-C9-N10 26°,0.00
2,C1-C2-C4-C5 -170°; C2-C4-C5-N6 59°; C4-C5-N6-C7 74°; C5-N6-C7-O8 17°; N6-C7-C9-N10 -152°,1.30
3,C1-C2-C4-C5 176°; C2-C4-C5-N6 -62°; C4-C5-N6-C7 -82°; C5-N6-C7-O8 -5°; N6-C7-C9-N10 -144°,2.72
4,C1-C2-C4-C5 -177°; C2-C4-C5-N6 -64°; C4-C5-N6-C7 -89°; C5-N6-C7-O8 -4°; N6-C7-C9-N10 -146°,2.75
5,C1-C2-C4-C5 -103°; C2-C4-C5-N6 177°; C4-C5-N6-C7 -77°; C5-N6-C7-O8 -6°; N6-C7-C9-N10 21°,4.18